Geometry, calculated (isolated molecules, Å, at the energy minimum):

49
C16H27N3OS2
C -1.3371 -0.8651 1.1537
H -0.5055 4.1936 -0.3807
C 2.7458 1.1041 -0.8671
H 0.3633 -4.5939 3.5078
H -0.6820 1.5250 2.5875
C 1.1202 0.7362 0.7531
N 1.7622 0.3855 -0.5144
C -1.2280 -0.8197 -1.9243
H -1.7439 0.0502 -3.8409
H -0.9985 5.5990 0.5685
C -2.0237 0.1643 -1.0753
C 0.0755 -1.4303 1.1036
H -1.2315 -1.6338 -3.9363
H 3.0919 0.0116 -2.7064
C -0.0851 -4.9205 2.5722
N 0.2096 -2.5884 1.9589
H -2.0366 -1.6279 0.8060
O -0.4457 -4.0615 0.3709
C -1.1408 4.5292 0.4360
C 3.4540 0.8550 -2.1356
C -0.2468 1.3330 0.4791
H -1.2449 -1.8091 -1.4617
H 0.2789 -2.4158 2.9478
H -2.7655 2.2010 0.4413
H -3.0567 -0.1929 -0.9897
H -2.1852 4.3447 0.1960
H -3.0275 1.1514 1.8535
H -2.0749 1.1260 -1.5981
H 0.4776 -5.7596 2.1721
N 1.0040 -0.4251 1.6164
H -2.8324 -1.2331 -3.3209
H 1.9192 -0.8518 1.7051
H -0.1821 -0.5078 -1.9578
H 3.1116 1.9485 -0.2686
H -1.1013 -5.2611 2.7617
H 5.3680 1.6006 -1.3397
S 3.8237 2.3485 -3.1144
C -0.1312 -3.8337 1.5263
H -0.1794 2.0024 -0.3803
H 5.5170 0.5717 -2.8453
C -2.2950 1.4932 1.1241
H -1.5569 -0.6688 2.2067
S -0.6770 3.7671 1.9996
H 0.3245 -1.7569 0.0936
C -1.5024 0.4184 0.3314
H 1.7186 1.4865 1.2876
C -0.9532 2.0273 1.6581
C 4.8939 1.1987 -2.2249
C -1.7888 -0.9160 -3.3365
SMILES: CCC[C@@]12C[C@H](NC(C)=O)N[C@@H](/N=C/[C@@H]3CS3)[C@@H]1[C@@H](SC)C2

49
C16H27N3OS2
C 1.5128 1.5369 -2.2349
S 2.1010 -3.6424 0.2752
H -0.9368 -1.7142 1.7752
H 3.0056 -0.8528 -1.4932
H -0.6947 5.4054 3.3325
H 0.9235 -2.2437 -1.2514
O -0.0427 4.2718 1.0081
H 1.9070 2.1481 0.4294
C 0.7113 0.5053 -1.4460
H -0.4843 1.9489 0.5116
C 1.4817 -2.0739 -0.3316
H -0.2809 0.9030 -1.2426
H 0.7856 -5.5871 0.5793
H 0.0658 -4.5415 -0.6574
C 1.4111 0.0714 -0.1483
N -0.5860 0.3156 1.8959
C 0.0523 3.8211 2.1374
H 0.1461 4.1674 4.2878
H 2.1271 0.9301 1.6962
H 2.5395 1.1892 -2.3740
H -5.3427 -2.4303 -1.7412
C -0.6389 -0.9062 1.0940
C 0.5492 -4.5585 0.3182
C 0.1461 4.7164 3.3488
C -3.2431 -1.9065 -1.3466
H -0.1441 2.1754 -3.4692
H 1.0589 5.3036 3.2754
C 0.0793 1.5021 1.3316
H 0.5454 -0.3679 -2.0821
H 3.3038 -1.0111 0.2594
H 1.3601 -1.1708 1.5545
C -2.3044 -1.8438 -0.2127
C 2.5389 -0.9427 -0.5150
H -2.2619 -2.7369 0.4245
C 1.5113 1.2198 0.8411
C 0.8777 1.8144 -3.5905
N -1.5763 -0.8234 -0.0196
C -4.4495 -2.7605 -1.2319
H 1.5718 2.4694 -1.6714
C 0.7832 -1.0986 0.6267
H -3.3021 -1.0101 -1.9475
N 0.0709 2.4858 2.3923
S -3.1709 -3.4644 -2.2950
H -1.5262 0.5860 2.1583
H 0.2779 2.1555 3.3190
H 0.8400 0.9082 -4.1963
H 1.4344 2.5676 -4.1462
H -0.1245 -4.1498 1.0693
H -4.6091 -3.2809 -0.2972
SMILES: CCC[C@@]12C[C@H](NC(C)=O)N[C@@H](/N=C/[C@@H]3CS3)[C@H]1[C@H](SC)C2

21
C7H8F3NOS
C 1.3587 0.0757 -0.4162
H -1.2735 0.4822 1.7747
H -0.8564 1.6042 -1.1526
C -0.6381 -0.0800 1.0901
C 2.7399 -0.0703 -0.1245
O -1.4586 -0.6277 0.0416
F -3.2866 -0.9026 1.2802
F -3.0671 -1.9004 -0.6181
C 0.3878 0.8364 0.4457
C -0.2830 1.9821 -0.3086
C -2.4095 -1.4749 0.4463
H -0.1520 -0.8961 1.6231
H 0.1259 -0.6710 -2.0908
H 3.2272 0.3534 0.7438
F -1.9137 -2.5391 1.0873
N 3.4677 -0.7668 -0.9769
H 0.4658 2.6743 -0.6876
H -0.9617 2.5293 0.3459
H 0.9567 1.2564 1.2800
S 2.4945 -1.2860 -2.1926
C 1.0759 -0.5792 -1.5910
SMILES: C[C@@H](COC(F)(F)F)c1cnsc1

31
C14H14O3
H 3.8218 2.2517 -0.1919
C -1.1916 1.2627 1.5101
O -3.0405 0.7855 0.0819
C 2.8178 2.0558 0.1570
H -0.7323 -1.9008 -1.7595
C -0.5383 -1.6500 0.8381
H -1.7625 2.1793 1.6486
H 3.4518 0.8112 1.7860
O -0.6670 -1.6052 2.0403
C -1.9464 0.4430 0.4786
H -1.3181 -1.5139 -4.0388
C 0.4383 2.3665 -0.0497
H 1.8828 3.2502 -1.3637
H -2.3390 -0.0507 -4.5231
H 1.5221 -4.0814 0.4711
H -0.4084 2.8063 -0.5628
H 1.5827 -2.8741 1.7854
C 0.9376 -3.4302 1.1102
C 1.3158 0.9944 1.7159
C -1.8594 -0.6245 -3.7441
C -1.2604 -0.7598 -0.1013
C -1.9354 -0.2542 -2.4581
H -2.4940 0.6240 -2.1713
H -1.1827 0.7061 2.4456
C 1.7277 2.6173 -0.5012
C 0.2184 1.5523 1.0631
H 0.2196 -4.0021 1.6920
H 1.1521 0.3574 2.5749
C -1.2818 -1.0298 -1.4238
C 2.6090 1.2464 1.2671
O 0.2602 -2.5336 0.2236
SMILES: C=C/C=C(\C(=O)Cc1ccccc1)C(=O)OC

34
C12H16N2O3S
H 5.2536 -0.6766 -2.8899
H -0.3930 -1.0663 -1.3970
N -1.2467 3.4247 0.5059
H -0.9231 -1.4603 2.3376
H -3.2142 -2.4464 2.5617
H 1.4757 -2.5443 -2.1278
C -3.5800 -1.8360 1.7391
C 1.6739 -0.5365 -1.3993
C 3.8095 0.5139 -1.8362
S -2.3374 -1.7264 0.4385
C -2.3250 2.5945 1.2031
C 0.3040 -0.4936 -0.7812
C 0.3237 -1.0644 0.6384
O -1.3053 4.6214 0.7207
H -4.4562 -2.3106 1.3048
C 3.4144 -1.7401 -2.5752
H -3.2598 2.9667 0.7983
C 2.1317 -1.6868 -2.0410
O -0.4368 2.8596 -0.2038
H 2.1755 1.4642 -0.8146
O -0.6399 1.0458 2.6572
H -2.2203 2.8558 2.2507
N -2.1727 1.2118 1.0058
C -1.0113 -0.9372 1.3846
H 0.6024 -2.1185 0.6050
C -1.2533 0.5223 1.7492
C 4.2574 -0.6386 -2.4727
H -3.8526 -0.8471 2.1020
H 4.4570 1.3760 -1.7582
H 1.0779 -0.5436 1.2307
C 2.5260 0.5632 -1.3028
H 3.7534 -2.6374 -3.0738
H -0.0479 0.5384 -0.7571
H -2.5605 0.7523 0.1974
SMILES: CS[C@@H](CCc1ccccc1)C(=O)NC[N+](=O)[O-]

20
C4H10O4S2
H 0.7315 1.1408 -1.9979
H 2.3080 -0.4933 -1.3406
H 3.0392 -0.8564 0.2329
H 2.7338 0.8340 -0.2216
O 0.5464 1.9320 0.3990
H -2.1428 -1.7516 1.8284
O -1.1047 0.8992 2.2592
S -1.3141 0.2202 1.0061
H -0.9469 1.4886 -1.6154
H -1.8943 -0.7533 -1.9368
C 0.1758 0.6618 -0.0050
C 2.3673 -0.1887 -0.2952
O 1.0998 -0.3185 0.3431
H 0.3984 1.9856 1.3559
H -1.1789 -2.0272 0.3404
S -0.6052 -0.7918 -2.2919
C -1.2233 -1.5150 1.2966
O -2.4885 0.4991 0.2295
H -0.3492 -1.7269 1.9007
C -0.1521 0.7613 -1.4872
SMILES: CO[C@@](O)(CS)S(C)(=O)=O